# Conformers, calculated (gas phase, atoms numbered as in the SMILES, hydrogens last, ±0.004 eV)

## CCC(CCC(C)=O)(OC)OC

{"conformer": "1", "shape": "C1-C2-C3-C4 -65°; C2-C3-C4-C5 -66°; C3-C4-C5-C6 90°; C4-C5-C6-C7 -157°; C2-C3-O9-C10 -180°", "energy_above_the_lowest_ev": 0.000}
{"conformer": "2", "shape": "C1-C2-C3-C4 53°; C2-C3-C4-C5 56°; C3-C4-C5-C6 175°; C4-C5-C6-C7 -175°; C2-C3-O9-C10 178°", "energy_above_the_lowest_ev": 0.018}
{"conformer": "3", "shape": "C1-C2-C3-C4 -66°; C2-C3-C4-C5 -176°; C3-C4-C5-C6 76°; C4-C5-C6-C7 -136°; C2-C3-O9-C10 46°", "energy_above_the_lowest_ev": 0.056}
{"conformer": "4", "shape": "C1-C2-C3-C4 -65°; C2-C3-C4-C5 -63°; C3-C4-C5-C6 90°; C4-C5-C6-C7 -156°; C2-C3-O9-C10 -58°", "energy_above_the_lowest_ev": 0.067}
{"conformer": "5", "shape": "C1-C2-C3-C4 56°; C2-C3-C4-C5 151°; C3-C4-C5-C6 179°; C4-C5-C6-C7 174°; C2-C3-O9-C10 176°", "energy_above_the_lowest_ev": 0.114}

## COP(OC)OCC(=O)O

{"conformer": "1", "shape": "C1-O2-P3-O4 -165°; O2-P3-O4-C5 72°; O2-P3-O6-C7 45°; P3-O6-C7-C8 -97°; O6-C7-C8-O9 1°", "energy_above_the_lowest_ev": 0.000}
{"conformer": "2", "shape": "C1-O2-P3-O4 -52°; O2-P3-O4-C5 -86°; O2-P3-O6-C7 166°; P3-O6-C7-C8 104°; O6-C7-C8-O9 158°; hydrogen bond O10-H···O4 1.87 Å; hydrogen bond O10-H···O6 2.25 Å", "energy_above_the_lowest_ev": 0.004}
{"conformer": "3", "shape": "C1-O2-P3-O4 -170°; O2-P3-O4-C5 73°; O2-P3-O6-C7 40°; P3-O6-C7-C8 107°; O6-C7-C8-O9 141°; hydrogen bond O10-H···O4 1.82 Å", "energy_above_the_lowest_ev": 0.043}
{"conformer": "4", "shape": "C1-O2-P3-O4 73°; O2-P3-O4-C5 -171°; O2-P3-O6-C7 -48°; P3-O6-C7-C8 -162°; O6-C7-C8-O9 178°; hydrogen bond O10-H···O6 1.94 Å", "energy_above_the_lowest_ev": 0.049}
{"conformer": "5", "shape": "C1-O2-P3-O4 -72°; O2-P3-O4-C5 -51°; O2-P3-O6-C7 -155°; P3-O6-C7-C8 -103°; O6-C7-C8-O9 5°", "energy_above_the_lowest_ev": 0.052}

## CO/C=N/C[SiH3]

{"conformer": "1", "shape": "C1-O2-C3-N4 0°; C3-N4-C5-Si6 -114°", "energy_above_the_lowest_ev": 0.000}
{"conformer": "2", "shape": "C1-O2-C3-N4 178°; C3-N4-C5-Si6 -114°", "energy_above_the_lowest_ev": 0.239}